Calculated conformers (gas phase, atoms numbered as in the SMILES, hydrogens last, ±0.1 kcal/mol)

C1CCC(CCCC2CCC2)CC1:

{"conformer": "1", "shape": "C3-C4-C5-C6 59°; C4-C5-C6-C7 59°; C5-C6-C7-C8 176°; C6-C7-C8-C9 67°; C5 on C4 equatorial", "relative_energy_kcal_per_mol": 0.00}
{"conformer": "2", "shape": "C3-C4-C5-C6 58°; C4-C5-C6-C7 59°; C5-C6-C7-C8 174°; C6-C7-C8-C9 -69°; C5 on C4 equatorial", "relative_energy_kcal_per_mol": 0.08}
{"conformer": "3", "shape": "C3-C4-C5-C6 172°; C4-C5-C6-C7 -171°; C5-C6-C7-C8 -67°; C6-C7-C8-C9 78°; C5 on C4 equatorial", "relative_energy_kcal_per_mol": 0.70}
{"conformer": "4", "shape": "C3-C4-C5-C6 59°; C4-C5-C6-C7 60°; C5-C6-C7-C8 64°; C6-C7-C8-C9 175°; C5 on C4 equatorial", "relative_energy_kcal_per_mol": 0.71}
{"conformer": "5", "shape": "C3-C4-C5-C6 63°; C4-C5-C6-C7 176°; C5-C6-C7-C8 -70°; C6-C7-C8-C9 -74°; C5 on C4 equatorial", "relative_energy_kcal_per_mol": 1.34}

C1CC[C@H](CCC[C@@H]2CCCNC2)OC1:

{"conformer": "1", "shape": "C3-C4-C5-C6 -54°; C4-C5-C6-C7 -73°; C5-C6-C7-C8 -65°; C6-C7-C8-C9 -127°; C5 on C4 equatorial; C7 on C8 equatorial", "relative_energy_kcal_per_mol": 0.00}
{"conformer": "2", "shape": "C3-C4-C5-C6 174°; C4-C5-C6-C7 -178°; C5-C6-C7-C8 -62°; C6-C7-C8-C9 -55°", "relative_energy_kcal_per_mol": 1.66}
{"conformer": "3", "shape": "C3-C4-C5-C6 174°; C4-C5-C6-C7 180°; C5-C6-C7-C8 -58°; C6-C7-C8-C9 -55°", "relative_energy_kcal_per_mol": 2.01}
{"conformer": "4", "shape": "C3-C4-C5-C6 174°; C4-C5-C6-C7 -179°; C5-C6-C7-C8 178°; C6-C7-C8-C9 -170°", "relative_energy_kcal_per_mol": 2.05}
{"conformer": "5", "shape": "C3-C4-C5-C6 91°; C4-C5-C6-C7 -66°; C5-C6-C7-C8 92°; C6-C7-C8-C9 -165°; C5 on C4 axial; C7 on C8 equatorial", "relative_energy_kcal_per_mol": 2.61}

C1CCC(CCCC2CCOCC2)CC1:

{"conformer": "1", "shape": "C3-C4-C5-C6 173°; C4-C5-C6-C7 -176°; C5-C6-C7-C8 174°; C6-C7-C8-C9 65°; C5 on C4 equatorial; C7 on C8 axial", "relative_energy_kcal_per_mol": 0.00}
{"conformer": "2", "shape": "C3-C4-C5-C6 64°; C4-C5-C6-C7 170°; C5-C6-C7-C8 57°; C6-C7-C8-C9 58°; C5 on C4 equatorial; C7 on C8 axial", "relative_energy_kcal_per_mol": 0.18}
{"conformer": "3", "shape": "C3-C4-C5-C6 -42°; C4-C5-C6-C7 -65°; C5-C6-C7-C8 -168°; C6-C7-C8-C9 172°; C5 on C4 equatorial; C7 on C8 axial", "relative_energy_kcal_per_mol": 2.50}
{"conformer": "4", "shape": "C3-C4-C5-C6 179°; C4-C5-C6-C7 62°; C5-C6-C7-C8 172°; C6-C7-C8-C9 64°", "relative_energy_kcal_per_mol": 3.86}
{"conformer": "5", "shape": "C3-C4-C5-C6 -177°; C4-C5-C6-C7 -177°; C5-C6-C7-C8 -60°; C6-C7-C8-C9 -180°", "relative_energy_kcal_per_mol": 4.08}

C1CCC(CCCc2nnon2)CC1:

{"conformer": "1", "shape": "C3-C4-C5-C6 63°; C4-C5-C6-C7 174°; C5-C6-C7-C8 62°; C6-C7-C8-N9 60°; C5 on C4 equatorial", "relative_energy_kcal_per_mol": 0.00}
{"conformer": "2", "shape": "C3-C4-C5-C6 62°; C4-C5-C6-C7 174°; C5-C6-C7-C8 177°; C6-C7-C8-N9 -67°; C5 on C4 equatorial", "relative_energy_kcal_per_mol": 0.14}
{"conformer": "3", "shape": "C3-C4-C5-C6 56°; C4-C5-C6-C7 57°; C5-C6-C7-C8 174°; C6-C7-C8-N9 -67°; C5 on C4 equatorial", "relative_energy_kcal_per_mol": 0.34}
{"conformer": "4", "shape": "C3-C4-C5-C6 179°; C4-C5-C6-C7 -57°; C5-C6-C7-C8 -57°; C6-C7-C8-N9 92°; C5 on C4 equatorial", "relative_energy_kcal_per_mol": 0.39}
{"conformer": "5", "shape": "C3-C4-C5-C6 61°; C4-C5-C6-C7 66°; C5-C6-C7-C8 -78°; C6-C7-C8-N9 -56°; C5 on C4 equatorial", "relative_energy_kcal_per_mol": 0.52}

C1CCC(C/N=N/[C@H]2C[C@H]3NCCC[C@H]3N2)CC1:

{"conformer": "1", "shape": "C3-C4-C5-N6 -170°; C4-C5-N6-N7 -125°; N6-N7-C8-C9 -132°; C5 on C4 equatorial; C9 on C10 equatorial; N16 on C15 axial; hydrogen bond N16-H···N6 2.09 Å", "relative_energy_kcal_per_mol": 0.00}
{"conformer": "2", "shape": "C3-C4-C5-N6 -166°; C4-C5-N6-N7 -121°; N6-N7-C8-C9 -133°; C5 on C4 equatorial; C9 on C10 equatorial; N16 on C15 axial; hydrogen bond N16-H···N6 2.08 Å", "relative_energy_kcal_per_mol": 0.03}
{"conformer": "3", "shape": "C3-C4-C5-N6 73°; C4-C5-N6-N7 -102°; N6-N7-C8-C9 -120°; C5 on C4 equatorial; C9 on C10 equatorial; N16 on C15 axial; hydrogen bond N16-H···N6 2.06 Å", "relative_energy_kcal_per_mol": 0.70}
{"conformer": "4", "shape": "C3-C4-C5-N6 -173°; C4-C5-N6-N7 -127°; N6-N7-C8-C9 -133°; C5 on C4 axial; C9 on C10 equatorial; N16 on C15 axial; hydrogen bond N16-H···N6 2.09 Å", "relative_energy_kcal_per_mol": 1.48}
{"conformer": "5", "shape": "C3-C4-C5-N6 62°; C4-C5-N6-N7 -122°; N6-N7-C8-C9 115°; C5 on C4 equatorial; C9 on C10 equatorial; N16 on C15 axial", "relative_energy_kcal_per_mol": 3.63}

C1CCC(C/N=N/[C@H]2C[C@H]3NCCC[C@@H]3N2)CC1:

{"conformer": "1", "shape": "C3-C4-C5-N6 63°; C4-C5-N6-N7 113°; N6-N7-C8-C9 114°; C5 on C4 equatorial; C9 on C10 equatorial; N16 on C15 equatorial", "relative_energy_kcal_per_mol": 0.00}
{"conformer": "2", "shape": "C3-C4-C5-N6 64°; C4-C5-N6-N7 120°; N6-N7-C8-C9 116°; C5 on C4 equatorial; C9 on C10 equatorial; N16 on C15 equatorial", "relative_energy_kcal_per_mol": 0.01}
{"conformer": "3", "shape": "C3-C4-C5-N6 -59°; C4-C5-N6-N7 121°; N6-N7-C8-C9 113°; C5 on C4 equatorial; C9 on C10 equatorial; N16 on C15 equatorial", "relative_energy_kcal_per_mol": 0.12}
{"conformer": "4", "shape": "C3-C4-C5-N6 -168°; C4-C5-N6-N7 -115°; N6-N7-C8-C9 117°; C5 on C4 equatorial; C9 on C10 equatorial; N16 on C15 equatorial", "relative_energy_kcal_per_mol": 0.57}
{"conformer": "5", "shape": "C3-C4-C5-N6 -173°; C4-C5-N6-N7 114°; N6-N7-C8-C9 109°; C5 on C4 equatorial; C9 on C10 equatorial; N16 on C15 equatorial", "relative_energy_kcal_per_mol": 1.13}